**Effects of one substituent (computed, isolated molecules, 298.15 K, from a machine-learned potential, ±0.7 kcal/mol)**

Bond dissociation enthalpy:

substituent: molecule; product; bond dissociation enthalpy (kcal/mol)
bromo: O=C(NCc1ccccc1)c1cccc(Br)c1; O=[C]NCc1ccccc1 + Brc1c[c]ccc1; 101.1
chloro: O=C(NCc1ccccc1)c1cccc(Cl)c1; O=[C]NCc1ccccc1 + Clc1c[c]ccc1; 101.1
fluoro: O=C(NCc1ccccc1)c1cccc(F)c1; O=[C]NCc1ccccc1 + Fc1c[c]ccc1; 101.2
formyl: O=Cc1cccc(C(=O)NCc2ccccc2)c1; O=Cc1c[c]ccc1 + O=[C]NCc1ccccc1; 101.3
H: O=C(NCc1ccccc1)c1ccccc1; O=[C]NCc1ccccc1 + [c]1ccccc1; 101.3
mercapto: O=C(NCc1ccccc1)c1cccc(S)c1; O=[C]NCc1ccccc1 + Sc1c[c]ccc1; 101.4
methyl: Cc1cccc(C(=O)NCc2ccccc2)c1; Cc1c[c]ccc1 + O=[C]NCc1ccccc1; 101.4
hydroxymethyl: O=C(NCc1ccccc1)c1cccc(CO)c1; O=[C]NCc1ccccc1 + OCc1c[c]ccc1; 101.4
vinyl: C=Cc1cccc(C(=O)NCc2ccccc2)c1; C=Cc1c[c]ccc1 + O=[C]NCc1ccccc1; 101.4
cyano: N#Cc1cccc(C(=O)NCc2ccccc2)c1; N#Cc1c[c]ccc1 + O=[C]NCc1ccccc1; 101.4
ethynyl: C#Cc1cccc(C(=O)NCc2ccccc2)c1; C#Cc1c[c]ccc1 + O=[C]NCc1ccccc1; 101.5
ethyl: CCc1cccc(C(=O)NCc2ccccc2)c1; CCc1c[c]ccc1 + O=[C]NCc1ccccc1; 101.5
methylthio: CSc1cccc(C(=O)NCc2ccccc2)c1; CSc1c[c]ccc1 + O=[C]NCc1ccccc1; 101.7
amino: Nc1cccc(C(=O)NCc2ccccc2)c1; Nc1c[c]ccc1 + O=[C]NCc1ccccc1; 101.8
methoxy: COc1cccc(C(=O)NCc2ccccc2)c1; COc1c[c]ccc1 + O=[C]NCc1ccccc1; 101.9
hydroxy: O=C(NCc1ccccc1)c1cccc(O)c1; O=[C]NCc1ccccc1 + Oc1c[c]ccc1; 101.9
aminomethyl: NCc1cccc(C(=O)NCc2ccccc2)c1; NCc1c[c]ccc1 + O=[C]NCc1ccccc1; 101.9

Hydrogenation of the C=N bond with [H][H]:

substituent: molecule; product; reaction enthalpy (kcal/mol)
4-chlorophenyl: C#CCOC(=N)Cc1ccc(Cl)cc1; C#CCOC(N)Cc1ccc(Cl)cc1; -17.2
cyanomethyl: C#CCOC(=N)CCC#N; C#CCOC(N)CCC#N; -16.4
methoxycarbonyl: C#CCOC(=N)CC(=O)OC; C#CCOC(N)CC(=O)OC; -14.9
2-furyl: C#CCOC(=N)Cc1ccco1; C#CCOC(N)Cc1ccco1; -14.3
H: C#CCOC(C)=N; C#CCOC(C)N; -13.1
vinyl: C#CCOC(=N)CC=C; C#CCOC(N)CC=C; -12.6
methylthio: C#CCOC(=N)CSC; C#CCOC(N)CSC; -12.1

Proton affinity:

substituent: molecule; product; proton affinity (kcal/mol)
chloro: O=C(CCl)Nc1ccccc1; [OH+]=C(CCl)Nc1ccccc1; 205.7
fluoro: O=C(CF)Nc1ccccc1; [OH+]=C(CF)Nc1ccccc1; 207.5
methylsulfonyl: CS(=O)(=O)CC(=O)Nc1ccccc1; CS(=O)(=O)CC(=[OH+])Nc1ccccc1; 210.3
ethynyl: C#CCC(=O)Nc1ccccc1; C#CCC(=[OH+])Nc1ccccc1; 210.4
mercapto: O=C(CS)Nc1ccccc1; [OH+]=C(CS)Nc1ccccc1; 211.5
methoxy: COCC(=O)Nc1ccccc1; COCC(=[OH+])Nc1ccccc1; 213.4
methylthio: CSCC(=O)Nc1ccccc1; CSCC(=[OH+])Nc1ccccc1; 214.1
carboxy: O=C(O)CC(=O)Nc1ccccc1; O=C(O)CC(=[OH+])Nc1ccccc1; 214.2
isopropyl: CC(C)CC(=O)Nc1ccccc1; CC(C)CC(=[OH+])Nc1ccccc1; 215.5
methyl: CCC(=O)Nc1ccccc1; CCC(=[OH+])Nc1ccccc1; 215.6
vinyl: C=CCC(=O)Nc1ccccc1; C=CCC(=[OH+])Nc1ccccc1; 215.7
tert-butyl: CC(C)(C)CC(=O)Nc1ccccc1; CC(C)(C)CC(=[OH+])Nc1ccccc1; 216.4
phenyl: O=C(Cc1ccccc1)Nc1ccccc1; [OH+]=C(Cc1ccccc1)Nc1ccccc1; 216.7
acetyl: CC(=O)CC(=O)Nc1ccccc1; CC(=O)CC(=[OH+])Nc1ccccc1; 217.0
methoxycarbonyl: COC(=O)CC(=O)Nc1ccccc1; COC(=O)CC(=[OH+])Nc1ccccc1; 217.3
cyclopropyl: O=C(CC1CC1)Nc1ccccc1; [OH+]=C(CC1CC1)Nc1ccccc1; 218.1
benzyl: O=C(CCc1ccccc1)Nc1ccccc1; [OH+]=C(CCc1ccccc1)Nc1ccccc1; 219.2
amino: NCC(=O)Nc1ccccc1; NCC(=[OH+])Nc1ccccc1; 219.8
carbamoyl: NC(=O)CC(=O)Nc1ccccc1; NC(=O)CC(=[OH+])Nc1ccccc1; 221.1
aminomethyl: NCCC(=O)Nc1ccccc1; NCCC(=[OH+])Nc1ccccc1; 228.0